## Isomers (calculated, gas phase, 298.15 K)

### C5H7BrO3S (±0.02 eV)

| isomer | enthalpy above the lowest of these (eV) |
| --- | --- |
| C[S@@](=O)CC(=O)C(=O)CBr | 1.463 |
| C[S@@](=O)[C@@H](O)/C=C/C(=O)Br | 1.410 |
| CS(=O)(=O)/C=C/C(=O)CBr | 1.407 |
| C[S@@](=O)[C@@H]1C(=O)OC[C@H]1Br | 0.791 |
| CC(=O)OCOC(=S)CBr | 0.446 |
| O=C(O)CCC(=S)OCBr | 0.151 |
| CC(=O)OCSC(=O)CBr | 0.013 |
| CC(=O)OCC(=O)SCBr | 0.000 |

### C7H9NO4S (±0.02 eV)

| isomer | enthalpy above the lowest of these (eV) |
| --- | --- |
| CS(=O)(=O)[C@@H](O)/C=C/C(=O)CC#N | 1.503 |
| C[S@@](=O)[C@H]1C(=O)NC(=O)[C@@H]1[C@H]1CO1 | 1.135 |
| COS(=O)(=O)OCc1ccncc1 | 0.839 |
| C[S@@](=O)CC(=O)OC(=O)CCC#N | 0.712 |
| CC(=O)Nc1cocc1S(C)(=O)=O | 0.681 |
| Nc1ccc(COS(=O)(=O)O)cc1 | 0.000 |

### C7H11FO (±0.008 eV)

| isomer | enthalpy above the lowest of these (eV) |
| --- | --- |
| O=C[C@@H]1CCCC[C@@H]1F | 0.000 |
| O=C[C@@H]1CCCC[C@H]1F | 0.000 |

### C6H8FN3O3 (±0.01 eV)

| isomer | enthalpy above the lowest of these (eV) |
| --- | --- |
| O/N=C\CCOCc1nonc1F | 0.010 |
| O/N=C/CCOCc1nonc1F | 0.000 |

### C10H19NO3S2 (±0.03 eV)

| isomer | enthalpy above the lowest of these (eV) |
| --- | --- |
| CN[C@@H]1CS[C@H]2CCO[C@H](S(C)(=O)=O)[C@@H]2C1 | 0.616 |
| NS(=O)(=O)[C@@H]1CCC[C@H]2SCOC[C@@H]2CC1 | 0.373 |
| NS(=O)(=O)[C@@H]1CCCC[C@H]2OCCC[C@]12S | 0.166 |
| NS(=O)(=O)CO[C@@H]1C[C@@H]2CCCC[C@H]2CS1 | 0.000 |

### C14H23NOS3 (±0.04 eV)

| isomer | enthalpy above the lowest of these (eV) |
| --- | --- |
| O=C[C@@H]1CCS[C@@H]1CS[C@@H]1CNC[C@@H]2CCCS[C@H]21 | 1.255 |
| CC(=O)N[C@@H]1CCC[C@@H](S[C@]23CCS[C@H]2CCS3)C1 | 0.000 |

### C6H7F3O4 (±0.01 eV)

| isomer | enthalpy above the lowest of these (eV) |
| --- | --- |
| CC(=O)OCO/C=C/OC(F)(F)F | 0.044 |
| CC(=O)OCO/C=C\OC(F)(F)F | 0.000 |

### C11H14O3 (±0.01 eV)

| isomer | enthalpy above the lowest of these (eV) |
| --- | --- |
| CC(=O)[C@@H](O)[C@@H](O)Cc1ccccc1 | 0.061 |
| CC(=O)[C@@H](O)[C@H](O)Cc1ccccc1 | 0.000 |